Conformers of OC[C@@H]1CCC[C@H]1c1ccccc1 (calculated, isolated molecules, atoms numbered as in the SMILES, hydrogens last, machine-learned potential, ±0.004 eV)

conformer	shape	relative energy (eV)
1	H14-O1-C2-C3 -55°; O1-C2-C3-C4 -170°; C6-C7-C8-C9 -123°	0.000
2	H14-O1-C2-C3 -67°; O1-C2-C3-C4 59°; C6-C7-C8-C9 55°	0.031
3	H14-O1-C2-C3 61°; O1-C2-C3-C4 -63°; C6-C7-C8-C9 -121°	0.035
4	H14-O1-C2-C3 47°; O1-C2-C3-C4 175°; C6-C7-C8-C9 49°	0.047
5	H14-O1-C2-C3 180°; O1-C2-C3-C4 175°; C6-C7-C8-C9 61°	0.069